Computed bond lengths and angles of CC(=O)[C@@H]1CCC(=O)[C@@H](CO)C1 (isolated molecules, atoms numbered as in the SMILES, hydrogens last)

| bond | length (Å) |
| --- | --- |
| C1-C2 | 1.506 |
| C2=O3 | 1.212 |
| C2-C4 | 1.519 |
| C4-C5 | 1.547 |
| C5-C6 | 1.522 |
| C6-C7 | 1.514 |
| C7=O8 | 1.214 |
| C7-C9 | 1.514 |
| C9-C10 | 1.521 |
| C10-O11 | 1.417 |
| C9-C12 | 1.531 |
| C12-C4 | 1.536 |
| C1-H13 | 1.090 |
| C1-H14 | 1.085 |
| C1-H15 | 1.091 |
| C4-H16 | 1.093 |
| C5-H17 | 1.089 |
| C5-H18 | 1.093 |
| C6-H19 | 1.089 |
| C6-H20 | 1.094 |
| C9-H21 | 1.097 |
| C10-H22 | 1.089 |
| C10-H23 | 1.092 |
| O11-H24 | 0.961 |
| C12-H25 | 1.090 |
| C12-H26 | 1.089 |

| angle | value (degrees) |
| --- | --- |
| C1-C2-O3 | 121.8 |
| C1-C2-C4 | 116.7 |
| O3-C2-C4 | 121.5 |
| C2-C4-C5 | 107.3 |
| C2-C4-C12 | 111.8 |
| C5-C4-C12 | 112.1 |
| C4-C5-C6 | 111.3 |
| C5-C6-C7 | 111.8 |
| C6-C7-O8 | 121.5 |
| C6-C7-C9 | 115.6 |
| O8-C7-C9 | 122.8 |
| C7-C9-C10 | 111.0 |
| C7-C9-C12 | 108.3 |
| C10-C9-C12 | 113.3 |